Bonds broken and formed, calculated (isolated molecules, 298.15 K, bond dissociation enthalpies in kcal/mol, ±0.5 kcal/mol)

Cc1nnoc1C=NO + CCl → CC + ON=Cc1onnc1Cl; broken C-C in Cc1nnoc1C=NO 114.7, C-Cl in CCl 83.6; formed C-C in CC 90.0, C-Cl in ON=Cc1onnc1Cl 100.2; ΔH 198.3 - 190.2 = 8.1 kcal/mol